# Enthalpies of homolysis, calculated (isolated molecules, 298.15 K, machine-learned potential, ±0.4 kcal/mol)

## OCCCC1CCC1

bond: radicals formed; enthalpy of homolysis (kcal/mol)
- O-H: [O]CCCC1CCC1 + [H] (hydrogen atom); 104.5
- C-H: OCCCC1[CH]CC1 + [H] (hydrogen atom); 100.4
- C-H: OCCCC1C[CH]C1 + [H] (hydrogen atom); 100.2
- C-H: OC[CH]CC1CCC1 + [H] (hydrogen atom); 99.4
- C-H: OCC[CH]C1CCC1 + [H] (hydrogen atom); 98.5
- C-H: OCCC[C]1CCC1 + [H] (hydrogen atom); 98.5
- C-H: O[CH]CCC1CCC1 + [H] (hydrogen atom); 94.9
- C-O: [OH] (hydroxyl radical) + [CH2]CCC1CCC1; 94.0
- C-C: [CH2]CCO + [CH]1CCC1; 90.2
- C-C: [CH2]CO + [CH2]C1CCC1; 88.4
- C-C: [CH2]O + [CH2]CC1CCC1; 86.2

## C#CC(Cl)CBr

- C-H: [C]#CC(Cl)CBr + [H] (hydrogen atom); 134.1
- C-C: [C]#C + Cl[CH]CBr; 116.5
- C-H: C#CC(Cl)[CH]Br + [H] (hydrogen atom); 98.8
- C-H: C#C[C](Cl)CBr + [H] (hydrogen atom); 85.1
- C-C: C#C[CH]Cl + [CH2]Br; 76.1
- C-Br: C#CC([CH2])Cl + [Br] (bromine atom); 69.6
- C-Cl: C#C[CH]CBr + [Cl] (chlorine atom); 68.6